Conformers (calculated, isolated molecules, atoms numbered as in the SMILES, hydrogens last, ±0.4 kJ/mol)

CS[C@@]12CNCC[C@@H]1CCCN2:

conformer,shape,energy above the lowest (kJ/mol)
1,C1-S2-C3-C4 65°; S2 on C3 equatorial; N12 on C3 axial; C9 on C8 equatorial; S2 on C3 axial; C4 on C3 equatorial; C7 on C8 axial,0.00
2,C1-S2-C3-C4 -81°; S2 on C3 equatorial; N12 on C3 axial; C9 on C8 equatorial; S2 on C3 axial; C4 on C3 equatorial; C7 on C8 axial,8.63
3,C1-S2-C3-C4 74°,18.55
4,C1-S2-C3-C4 70°,22.56
5,C1-S2-C3-C4 -75°,29.28

CS[C@@]12CNCC[C@H]1CCCN2:

conformer,shape,energy above the lowest (kJ/mol)
1,C1-S2-C3-C4 70°; S2 on C3 axial; N12 on C3 equatorial; C9 on C8 equatorial; S2 on C3 axial; C4 on C3 equatorial; C7 on C8 equatorial,0.00
2,C1-S2-C3-C4 39°; S2 on C3 axial; N12 on C3 equatorial; C9 on C8 equatorial; S2 on C3 axial; C4 on C3 equatorial; C7 on C8 equatorial,4.49
3,C1-S2-C3-C4 -92°; S2 on C3 axial; N12 on C3 equatorial; C9 on C8 equatorial; S2 on C3 axial; C4 on C3 equatorial; C7 on C8 equatorial,19.33
4,C1-S2-C3-C4 75°,21.79
5,C1-S2-C3-C4 -93°; S2 on C3 axial; N12 on C3 equatorial; C9 on C8 equatorial; S2 on C3 axial; C4 on C3 equatorial; C7 on C8 equatorial,30.14

CO[C@@H](c1cocn1)[C@@H](CN)Cc1ccccc1:

conformer,shape,energy above the lowest (kJ/mol)
1,C1-O2-C3-C4 83°; O2-C3-C4-C5 7°; O2-C3-C9-C10 -60°; C3-C9-C10-N11 -169°; C9-C10-N11-H28 -172°,0.00
2,C1-O2-C3-C4 71°; O2-C3-C4-C5 -110°; O2-C3-C9-C10 60°; C3-C9-C10-N11 66°; C9-C10-N11-H28 83°,0.59
3,C1-O2-C3-C4 81°; O2-C3-C4-C5 10°; O2-C3-C9-C10 -61°; C3-C9-C10-N11 -170°; C9-C10-N11-H28 57°,1.69
4,C1-O2-C3-C4 80°; O2-C3-C4-C5 15°; O2-C3-C9-C10 -61°; C3-C9-C10-N11 72°; C9-C10-N11-H28 74°; hydrogen bond N11-H···O2 2.21 Å,2.85
5,C1-O2-C3-C4 70°; O2-C3-C4-C5 49°; O2-C3-C9-C10 66°; C3-C9-C10-N11 -166°; C9-C10-N11-H28 74°,4.89

CO[C@@H](c1cocn1)[C@H](CN)Cc1ccccc1:

conformer,shape,energy above the lowest (kJ/mol)
1,C1-O2-C3-C4 78°; O2-C3-C4-C5 27°; O2-C3-C9-C10 -170°; C3-C9-C10-N11 -58°; C9-C10-N11-H28 84°,0.00
2,C1-O2-C3-C4 67°; O2-C3-C4-C5 -116°; O2-C3-C9-C10 -179°; C3-C9-C10-N11 -62°; C9-C10-N11-H28 167°,6.90
3,C1-O2-C3-C4 77°; O2-C3-C4-C5 24°; O2-C3-C9-C10 -70°; C3-C9-C10-N11 65°; C9-C10-N11-H28 70°; hydrogen bond N11-H···O2 2.20 Å,7.82
4,C1-O2-C3-C4 66°; O2-C3-C4-C5 -122°; O2-C3-C9-C10 75°; C3-C9-C10-N11 67°; C9-C10-N11-H28 -170°,10.09
5,C1-O2-C3-C4 76°; O2-C3-C4-C5 27°; O2-C3-C9-C10 -61°; C3-C9-C10-N11 76°; C9-C10-N11-H28 -59°; hydrogen bond N11-H···O2 2.16 Å,13.31

C=C(C(C)C)[C@@H]1CO1:

conformer,shape,energy above the lowest (kJ/mol)
1,C1-C2-C3-C4 111°; C1-C2-C6-C7 70°,0.00
2,C1-C2-C3-C4 4°; C1-C2-C6-C7 -54°,4.43
3,C1-C2-C3-C4 -9°; C1-C2-C6-C7 -30°,4.91
4,C1-C2-C3-C4 115°; C1-C2-C6-C7 -39°,5.36

CC(=O)Nc1nc(C(C)C)co1:

conformer,shape,energy above the lowest (kJ/mol)
1,C1-C2-N4-C5 2°; C2-N4-C5-N6 -1°; N6-C7-C8-C9 -62°,0.00
2,C1-C2-N4-C5 1°; C2-N4-C5-N6 174°; N6-C7-C8-C9 176°,5.31
3,C1-C2-N4-C5 0°; C2-N4-C5-N6 180°; N6-C7-C8-C9 62°,5.80
4,C1-C2-N4-C5 0°; C2-N4-C5-N6 1°; N6-C7-C8-C9 -121°,8.22